## Geometry, calculated (gas phase, Å, at the energy minimum)

43
C14H28Si
H -1.0390 -2.2672 0.7798
H -4.2070 -0.7492 0.4801
C 1.7916 0.5828 2.4698
H 2.0581 1.9436 -2.4504
H -0.8448 -0.8540 -3.0370
H -1.3157 1.4576 -0.5421
Si 0.8817 0.0472 -1.4556
C -0.4071 0.5141 1.1750
C 1.6868 1.7432 -1.4423
C -1.4879 1.3970 0.5349
H 2.5731 1.2494 2.8385
H 1.7724 -2.2001 -2.0795
H 1.1293 2.0230 1.0182
H -2.8820 -1.0840 1.5622
H 3.1111 -1.0714 2.0340
C 0.6925 1.3873 1.7901
C -2.9226 0.9356 0.7911
C 2.3693 -0.4575 1.5200
H -0.5343 -2.2985 -0.8874
H 0.1830 0.3726 -3.7689
C 2.1783 -1.1888 -2.0160
C -3.1415 -0.5703 0.6335
H -1.1442 0.8577 -2.7226
H 0.7723 -1.8312 1.8393
H -0.8659 -0.0309 2.0144
H -2.8655 -2.1060 -0.8361
H 2.8915 0.0417 0.6990
H 2.5320 1.8159 -0.7588
H -3.2221 1.2324 1.7989
C -0.9298 -1.6346 -0.1101
C 1.2514 -1.3400 0.9825
H -2.3362 -0.5322 -1.3668
H 2.5256 -0.9123 -3.0136
C -2.3457 -1.2031 -0.5079
H 0.9785 2.5336 -1.1909
C -0.3645 0.1085 -2.8607
H 1.3747 0.0680 3.3411
C 0.1489 -0.5707 0.2184
H -1.3856 2.4200 0.9056
H 3.0463 -1.2179 -1.3576
H 0.2241 2.0603 2.5127
H 1.6534 -2.1413 0.3598
H -3.5845 1.4701 0.1055

Structure: C[Si](C)(C)[C@]12CCCCC[C@@H]1CCCC2